# Bond strengths of CC=NCC(=O)O, computed (isolated molecules, 298.15 K, from a machine-learned potential, ±0.019 eV)

bond: radicals formed | bond dissociation enthalpy (eV)
- C-C: methyl radical, [CH3] + [CH]=NCC(=O)O | 4.044
- C-N: CC=[N] + [CH2]C(=O)O | 3.043
- C-C: [CH2]N=CC + O=[C]O | 3.477
- C-O: CC=NC[C]=O + hydroxyl radical, [OH] | 4.777
- C-H: [CH2]C=NCC(=O)O + hydrogen atom, [H] | 3.949
- C-H: C[C]=NCC(=O)O + hydrogen atom, [H] | 4.275
- C-H: CC=N[CH]C(=O)O + hydrogen atom, [H] | 3.636
- O-H: CC=NCC([O])=O + hydrogen atom, [H] | 4.812